Distorted molecules: computed positions (Å) and forces (kcal/mol/Å, ±0.2); atoms in the order of the SMILES, hydrogens last

## CP(C)CSCS

Energy above the relaxed shape: 5.3 kcal/mol

atom x y z Fx Fy Fz
C1 -2.156 -0.842 0.455 5.8 -25.6 -39.2
P2 -0.701 -0.513 -0.685 -9.4 3.8 20.9
C3 -1.485 0.670 -1.822 -6.0 34.4 -2.1
C4 0.170 0.733 0.393 -2.3 -19.7 17.1
S5 1.109 -0.073 1.747 -17.3 7.6 7.7
C6 2.398 -0.878 0.860 -2.5 18.2 -53.1
S7 3.552 0.277 -0.050 -3.8 -3.2 30.0
H8 -1.762 -1.414 1.278 -1.5 0.0 11.9
H9 -2.663 0.058 0.739 -3.6 10.9 7.8
H10 -2.871 -1.503 -0.100 12.4 12.6 10.8
H11 -2.199 0.146 -2.464 3.0 3.3 0.7
H12 -0.701 1.144 -2.455 -12.8 -9.0 6.8
H13 -2.026 1.513 -1.282 13.1 -24.2 -13.2
H14 0.892 1.291 -0.169 6.2 11.2 -9.6
H15 -0.531 1.396 0.918 3.7 -1.9 -6.8
H16 2.932 -1.499 1.518 16.2 -14.8 20.2
H17 1.992 -1.490 0.043 0.4 1.2 7.2
H18 3.897 0.929 1.103 -1.6 -5.0 -17.1

## O=C[C@@H]1CC[C@H](Cl)C1=O

Energy above the relaxed shape: 89.2 kcal/mol

atom x y z Fx Fy Fz
O1 1.145 -2.696 0.637 -35.1 87.2 28.6
C2 0.551 -1.725 1.216 21.8 -131.6 -11.6
C3 -0.389 -0.818 0.655 -87.9 83.9 -109.4
C4 -0.279 -0.630 -0.934 87.4 -31.2 6.8
C5 -0.256 0.844 -1.082 -140.6 -47.1 -330.8
C6 0.253 1.546 -0.141 87.8 124.2 204.0
Cl7 2.165 1.364 -0.190 -33.0 6.7 8.2
C8 -0.213 0.693 1.066 59.7 18.5 145.6
O9 -0.149 1.087 2.292 -20.2 -34.9 -114.8
H10 0.399 -1.797 2.260 20.2 4.2 38.9
H11 -1.560 -0.965 0.762 56.2 -12.3 17.7
H12 -0.894 -1.146 -1.643 -27.1 -2.5 7.9
H13 0.729 -1.028 -1.295 -21.0 9.9 22.5
H14 -1.341 1.125 -1.318 19.1 1.9 25.6
H15 0.056 1.286 -2.278 -4.5 -37.2 71.8
H16 -0.018 2.647 0.025 17.3 -39.6 -11.0